Computed enthalpies of homolysis (isolated molecules, 298.15 K, machine-learned potential, ±0.02 eV):

CCc1c(S)cccc1OC

bond: radicals formed | enthalpy of homolysis (eV)
C-C: [CH3] + [CH2]c1c(S)cccc1OC | 3.336
C-C: [CH2]C + COc1[c]c(S)ccc1 | 4.455
C-S: CCc1[c]cccc1OC + [SH] | 3.803
C-O: CCc1[c]cccc1S + C[O] | 4.395
C-O: CCc1c([O])cccc1S + [CH3] | 2.750
C-H: [CH2]Cc1c(S)cccc1OC + [H] | 4.408
C-H: C[CH]c1c(S)cccc1OC + [H] | 3.927
S-H: CCc1c([S])cccc1OC + [H] | 3.504
C-H: CCc1c(S)[c]ccc1OC + [H] | 4.914
C-H: CCc1c(S)c[c]cc1OC + [H] | 4.879
C-H: CCc1c(OC)[c]ccc1S + [H] | 4.891
C-H: [CH2]Oc1cccc(S)c1CC + [H] | 4.263

OCCCc1cccc(S)c1

C-O: [OH] + [CH2]CCc1cccc(S)c1 | 4.118
C-C: [CH2]O + [CH2]Cc1cccc(S)c1 | 3.802
C-C: [CH2]CO + [CH2]c1cccc(S)c1 | 3.402
C-C: [CH2]CCO + Sc1c[c]ccc1 | 4.501
C-S: OCCCc1c[c]ccc1 + [SH] | 3.806
O-H: [O]CCCc1cccc(S)c1 + [H] | 4.555
C-H: O[CH]CCc1cccc(S)c1 + [H] | 4.127
C-H: OC[CH]Cc1cccc(S)c1 + [H] | 4.334
C-H: OCC[CH]c1cccc(S)c1 + [H] | 3.802
C-H: OCCCc1[c]ccc(S)c1 + [H] | 4.905
C-H: OCCCc1c[c]cc(S)c1 + [H] | 4.872
C-H: OCCCc1cc[c]c(S)c1 + [H] | 4.902
S-H: OCCCc1cccc([S])c1 + [H] | 3.480
C-H: OCCCc1[c]c(S)ccc1 + [H] | 4.908

CC(C)(C)c1ccc2cccc(Cl)c2c1

C-C: [CH3] + C[C](C)c1ccc2cccc(Cl)c2c1 | 3.267
C-C: C[C](C)C + Clc1cccc2cc[c]cc12 | 4.310
C-Cl: CC(C)(C)c1ccc2ccc[c]c2c1 + [Cl] | 4.223
C-H: [CH2]C(C)(C)c1ccc2cccc(Cl)c2c1 + [H] | 4.446
C-H: CC(C)(C)c1[c]cc2cccc(Cl)c2c1 + [H] | 4.835
C-H: CC(C)(C)c1c[c]c2cccc(Cl)c2c1 + [H] | 4.896
C-H: CC(C)(C)c1ccc2[c]ccc(Cl)c2c1 + [H] | 4.926
C-H: CC(C)(C)c1ccc2c[c]cc(Cl)c2c1 + [H] | 4.903
C-H: CC(C)(C)c1ccc2cc[c]c(Cl)c2c1 + [H] | 4.957
C-H: CC(C)(C)c1[c]c2c(Cl)cccc2cc1 + [H] | 4.864